Heats of reaction, computed (isolated molecules, 298.15 K, ±0.8 kcal/mol)

reaction: type; reaction enthalpy (kcal/mol); Gibbs energy of reaction (kcal/mol)
N#CCOc1cccc(Cc2ccccc2)c1 + O (water) -> NC(=O)COc1cccc(Cc2ccccc2)c1: addition of water to the C≡N bond; -23.1; -11.2
N#CCOc1cccc(Cc2ccccc2)c1 + O[N+](=O)[O-] (nitric acid) -> N#CCOc1cccc(Cc2cccc([N+](=O)[O-])c2)c1 + O (water): nitration of the aromatic ring with nitric acid; -31.0; -28.9
N#CCOc1cccc(Cc2ccccc2)c1 + ClCl (chlorine) -> N#CCOc1cccc(Cc2cccc(Cl)c2)c1 + Cl (hydrogen chloride): chlorination of the aromatic ring; -29.4; -28.6
N#CCOc1cccc(Cc2ccccc2)c1 + C (methane) -> CC#N (acetonitrile) + COc1cccc(Cc2ccccc2)c1: exchange of groups with methane; -1.6; -3.1
N#CCOc1cccc(F)c1 + O[N+](=O)[O-] (nitric acid) -> N#CCOc1ccc([N+](=O)[O-])c(F)c1 + O (water): nitration of the aromatic ring with nitric acid; -22.9; -21.6
N#CCOc1cccc(F)c1 + C (methane) -> C#N (hydrogen cyanide) + CCOc1cccc(F)c1: exchange of groups with methane; 2.2; 1.5
N#CCOc1cccc(F)c1 + C (methane) -> CC#N (acetonitrile) + COc1cccc(F)c1: exchange of groups with methane; -2.6; -4.0
N#CCOc1cccc(F)c1 + ClCl (chlorine) -> N#CCOc1cc(F)ccc1Cl + Cl (hydrogen chloride): chlorination of the aromatic ring; -26.2; -25.8
N#CCOc1cccc(N)c1 + O[N+](=O)[O-] (nitric acid) -> N#CCOc1ccc([N+](=O)[O-])c(N)c1 + O (water): nitration of the aromatic ring with nitric acid; -32.6; -30.9
N#CCOc1cccc(N)c1 + C (methane) -> C#N (hydrogen cyanide) + CCOc1cccc(N)c1: exchange of groups with methane; 3.2; 2.5
N#CCOc1cccc(N)c1 + ClCl (chlorine) -> N#CC(Cl)Oc1cccc(N)c1 + Cl (hydrogen chloride): chlorination of a saturated carbon; -25.1; -24.5
N#CCOc1cccc(N)c1 + C (methane) -> CC#N (acetonitrile) + COc1cccc(N)c1: exchange of groups with methane; -1.7; -3.1
N#CCOc1cccc(O)c1 + ClCl (chlorine) -> N#CC(Cl)Oc1cccc(O)c1 + Cl (hydrogen chloride): chlorination of a saturated carbon; -25.5; -25.0
N#CCOc1cccc(O)c1 + O[N+](=O)[O-] (nitric acid) -> N#CCOc1cccc(O)c1[N+](=O)[O-] + O (water): nitration of the aromatic ring with nitric acid; -26.6; -24.6
N#CCOc1cccc(O)c1 + O[N+](=O)[O-] (nitric acid) -> N#CCOc1cc(O)cc([N+](=O)[O-])c1 + O (water): nitration of the aromatic ring with nitric acid; -29.4; -28.0
N#CCOc1cccc(O)c1 + ClCl (chlorine) -> N#CCOc1cc(O)cc(Cl)c1 + Cl (hydrogen chloride): chlorination of the aromatic ring; -28.7; -28.2
N#CCOc1cccc([N+](=O)[O-])c1 + C (methane) -> C#N (hydrogen cyanide) + CCOc1cccc([N+](=O)[O-])c1: exchange of groups with methane; 1.2; 0.7
N#CCOc1cccc([N+](=O)[O-])c1 + ClCl (chlorine) -> N#CCOc1ccc(Cl)c([N+](=O)[O-])c1 + Cl (hydrogen chloride): chlorination of the aromatic ring; -21.6; -21.0
N#CCOc1cccc([N+](=O)[O-])c1 + O (water) -> NC(=O)COc1cccc([N+](=O)[O-])c1: addition of water to the C≡N bond; -23.2; -12.1
N#CCOc1cccc([N+](=O)[O-])c1 + ClCl (chlorine) -> N#CC(Cl)Oc1cccc([N+](=O)[O-])c1 + Cl (hydrogen chloride): chlorination of a saturated carbon; -24.9; -24.3
N#Cc1cccc(OCC(=O)O)c1 + C (methane) -> CCOc1cccc(C#N)c1 + O=CO (formic acid): exchange of groups with methane; 4.0; 1.7
N#Cc1cccc(OCC(=O)O)c1 -> COc1cccc(C#N)c1 + O=C=O (carbon dioxide): loss of carbon dioxide; -9.1; -19.9
N#Cc1cccc(OCC(=O)O)c1 + CN (methylamine) -> CNC(=O)COc1cccc(C#N)c1 + O (water): condensation of the acid with methylamine; -10.0; -9.2
N#Cc1cccc(OCC(=O)O)c1 + CO (methanol) -> COC(=O)COc1cccc(C#N)c1 + O (water): esterification with methanol; -5.4; -4.1
N#Cc1cccc(OCC(F)(F)F)c1 + O[N+](=O)[O-] (nitric acid) -> N#Cc1cc(OCC(F)(F)F)ccc1[N+](=O)[O-] + O (water): nitration of the aromatic ring with nitric acid; -23.5; -21.8
N#Cc1cccc(OCC(F)(F)F)c1 + ClCl (chlorine) -> N#Cc1ccc(Cl)c(OCC(F)(F)F)c1 + Cl (hydrogen chloride): chlorination of the aromatic ring; -26.4; -25.9
N#Cc1cccc(OCC(F)(F)F)c1 + C (methane) -> CCOc1cccc(C#N)c1 + FC(F)F (fluoroform): exchange of groups with methane; 3.0; 1.0
N#Cc1cccc(OCC(F)(F)F)c1 + ClCl (chlorine) -> N#Cc1cccc(OC(Cl)C(F)(F)F)c1 + Cl (hydrogen chloride): chlorination of a saturated carbon; -26.7; -25.8
N#Cc1cccc(OCC2CC2)c1 + ClCl (chlorine) -> N#Cc1ccc(Cl)c(OCC2CC2)c1 + Cl (hydrogen chloride): chlorination of the aromatic ring; -27.2; -26.7
N#Cc1cccc(OCC2CC2)c1 + [H][H] (hydrogen) -> CCCCOc1cccc(C#N)c1: opening of the three-membered ring with hydrogen; -36.3; -28.8
N#Cc1cccc(OCC2CC2)c1 + [H][H] (hydrogen) -> CC(C)COc1cccc(C#N)c1: opening of the three-membered ring with hydrogen; -38.3; -30.3
N#Cc1cccc(OCC2CC2)c1 + ClCl (chlorine) -> N#Cc1cccc(OCC2(Cl)CC2)c1 + Cl (hydrogen chloride): chlorination of a saturated carbon; -28.4; -27.4
N#Cc1cccc(OCCc2ccccc2)c1 + ClCl (chlorine) -> N#Cc1cccc(OC(Cl)Cc2ccccc2)c1 + Cl (hydrogen chloride): chlorination of a saturated carbon; -31.4; -30.4
N#Cc1cccc(OCCc2ccccc2)c1 + O (water) -> NC(=O)c1cccc(OCCc2ccccc2)c1: addition of water to the C≡N bond; -18.2; -6.0
N#Cc1cccc(OCCc2ccccc2)c1 + O[N+](=O)[O-] (nitric acid) -> N#Cc1cccc(OCCc2ccccc2[N+](=O)[O-])c1 + O (water): nitration of the aromatic ring with nitric acid; -28.9; -26.3
N#Cc1cccc(OCCc2ccccc2)c1 + ClCl (chlorine) -> N#Cc1cc(OCCc2ccccc2)ccc1Cl + Cl (hydrogen chloride): chlorination of the aromatic ring; -26.9; -26.2
N#Cc1cccc(OCN)c1 + ClCl (chlorine) -> N#Cc1cccc(OCN)c1Cl + Cl (hydrogen chloride): chlorination of the aromatic ring; -24.3; -23.9
N#Cc1cccc(OCN)c1 + O[N+](=O)[O-] (nitric acid) -> N#Cc1ccc([N+](=O)[O-])c(OCN)c1 + O (water): nitration of the aromatic ring with nitric acid; -23.2; -22.0
N#Cc1cccc(OCN)c1 + C (methane) -> C#N (hydrogen cyanide) + Cc1cccc(OCN)c1: exchange of groups with methane; 9.1; 8.1
N#Cc1cccc(OCN)c1 + ClCl (chlorine) -> N#Cc1cc(Cl)cc(OCN)c1 + Cl (hydrogen chloride): chlorination of the aromatic ring; -28.2; -27.6
N#Cc1cccc(OCO)c1 + O[N+](=O)[O-] (nitric acid) -> N#Cc1ccc([N+](=O)[O-])c(OCO)c1 + O (water): nitration of the aromatic ring with nitric acid; -22.9; -21.7
N#Cc1cccc(OCO)c1 + ClCl (chlorine) -> N#Cc1cccc(OC(O)Cl)c1 + Cl (hydrogen chloride): chlorination of a saturated carbon; -31.0; -30.3
N#Cc1cccc(OCO)c1 + O[N+](=O)[O-] (nitric acid) -> N#Cc1cc(OCO)cc([N+](=O)[O-])c1 + O (water): nitration of the aromatic ring with nitric acid; -27.8; -26.3
N#Cc1cccc(OCO)c1 + ClCl (chlorine) -> N#Cc1cc(Cl)cc(OCO)c1 + Cl (hydrogen chloride): chlorination of the aromatic ring; -28.1; -27.5
N#Cc1cccc(OCS)c1 + ClCl (chlorine) -> N#Cc1ccc(Cl)c(OCS)c1 + Cl (hydrogen chloride): chlorination of the aromatic ring; -25.7; -25.4
N#Cc1cccc(OCS)c1 + O[N+](=O)[O-] (nitric acid) -> N#Cc1cccc(OCS)c1[N+](=O)[O-] + O (water): nitration of the aromatic ring with nitric acid; -19.6; -18.4
N#Cc1cccc(OCS)c1 + C (methane) -> C#N (hydrogen cyanide) + Cc1cccc(OCS)c1: exchange of groups with methane; 8.7; 7.7
N#Cc1cccc(OCS)c1 + ClCl (chlorine) -> N#Cc1cccc(OC(S)Cl)c1 + Cl (hydrogen chloride): chlorination of a saturated carbon; -26.9; -26.2